Heats of reaction (computed, gas phase, 298.15 K, ±0.04 eV)

| reaction | type | ΔH (eV) | ΔG (eV) | log10 K |
| --- | --- | --- | --- | --- |
| CC(=O)COC(=O)c1cccc(NC(C)=O)c1 + CN -> CN=C(C)COC(=O)c1cccc(NC(C)=O)c1 + O | imine formation with methylamine | -0.026 | 0.001 | -0.0 |
| CC(=O)COC(=O)c1cccc(NC(C)=O)c1 + C#N -> CC(=O)Nc1cccc(C(=O)OCC(C)(O)C#N)c1 | addition of hydrogen cyanide to the carbonyl group | -0.535 | -0.002 | 0.0 |
| CC(=O)COC(=O)c1cccc(NC(C)=O)c1 + O[N+](=O)[O-] -> CC(=O)COC(=O)c1cc(NC(C)=O)cc([N+](=O)[O-])c1 + O | nitration of the aromatic ring with nitric acid | -1.257 | -1.200 | 20.3 |
| CC(=O)COC(=O)c1cccc(NC(C)=O)c1 + ClCl -> CC(=O)COC(=O)c1cc(NC(C)=O)ccc1Cl + Cl | chlorination of the aromatic ring | -1.015 | -0.990 | 16.7 |
| CC(=O)COC(=O)c1cccc(OC(C)=O)c1 + O[N+](=O)[O-] -> CC(=O)COC(=O)c1ccc([N+](=O)[O-])c(OC(C)=O)c1 + O | nitration of the aromatic ring with nitric acid | -1.111 | -1.025 | 17.3 |
| CC(=O)COC(=O)c1cccc(OC(C)=O)c1 + C#N -> CC(=O)Oc1cccc(C(=O)OCC(C)(O)C#N)c1 | addition of hydrogen cyanide to the carbonyl group | -0.531 | 0.003 | -0.1 |
| CC(=O)COC(=O)c1cccc(OC(C)=O)c1 + O -> CC(=O)COC(=O)c1cccc(O)c1 + CC(=O)O | hydrolysis of the C(=O)-O bond | -0.107 | -0.165 | 2.8 |
| CC(=O)COC(=O)c1cccc(OC(C)=O)c1 + O -> CC(=O)CO + CC(=O)Oc1cccc(C(=O)O)c1 | hydrolysis of the C(=O)-O bond | 0.033 | -0.072 | 1.2 |
| CC(=O)COC(=O)c1cccc(S(C)(=O)=O)c1 + [H][H] -> CC(O)COC(=O)c1cccc(S(C)(=O)=O)c1 | hydrogenation of the C=O bond | -0.689 | -0.280 | 4.7 |
| CC(=O)COC(=O)c1cccc(S(C)(=O)=O)c1 + O[N+](=O)[O-] -> CC(=O)COC(=O)c1cccc(S(C)(=O)=O)c1[N+](=O)[O-] + O | nitration of the aromatic ring with nitric acid | -0.803 | -0.712 | 12.0 |
| CC(=O)COC(=O)c1cccc(S(C)(=O)=O)c1 + CO -> COC(C)(O)COC(=O)c1cccc(S(C)(=O)=O)c1 | addition of methanol to the carbonyl group | -0.481 | 0.136 | -2.3 |
| CC(=O)COC(=O)c1cccc(S(C)(=O)=O)c1 + ClCl -> CC(=O)COC(=O)c1cccc(S(C)(=O)=O)c1Cl + Cl | chlorination of the aromatic ring | -0.895 | -0.861 | 14.5 |